Isomers, computed (gas phase, 298.15 K, from a machine-learned potential, ±0.03 eV):

**C10H13NO2**

| isomer | ΔH relative to the lowest isomer listed (eV) |
| --- | --- |
| COC(=O)CNc1cccc(C)c1 | 0.000 |
| C=C[C@H](C#CC)O/C=C\NC(C)=O | 2.910 |
| Nc1ccc(CC(=O)CCO)cc1 | 0.113 |
| CN(C)[C@H](C(=O)O)c1ccccc1 | 0.114 |

**C11H11F3OS**

| isomer | ΔH relative to the lowest isomer listed (eV) |
| --- | --- |
| OCCC(=S)Cc1ccc(C(F)(F)F)cc1 | 0.000 |
| C=C[C@H](c1ccc(C(F)(F)F)cc1)[S@](C)=O | 0.678 |